**Vibrations (computed, isolated molecules, harmonic)**

**COCc1ccco1 (2-methoxymethylfuran), C6H8O2**

Vibrational wavenumbers, cm⁻¹: 45, 92, 142, 233, 289, 377, 469, 612, 640, 752, 766, 827, 880, 900, 937, 943, 1002, 1035, 1110, 1142, 1186, 1186, 1218, 1255, 1267, 1326, 1396, 1428, 1476, 1486, 1498, 1517, 1546, 1639, 2998, 3012, 3063, 3112, 3146, 3256, 3268, 3292
Zero-point energy: 3.581 eV
Entropy at 298.15 K (vibrations below 60 cm^-1 counted as 60): 362.8 J/(mol K)
Rotational constants (GHz): 4.790, 1.373, 1.284

**COP(=O)(OC)Oc1ccc(N)o1, C6H10NO5P**

Vibrational wavenumbers, cm⁻¹: 18, 35, 64, 74, 101, 119, 126, 145, 175, 219, 241, 265, 308, 322, 383, 434, 450, 523, 538, 611, 648, 669, 699, 751, 788, 798, 829, 888, 906, 989, 1020, 1031, 1106, 1116, 1125, 1193, 1194, 1218, 1221, 1252, 1278, 1320, 1350, 1435, 1487, 1489, 1510, 1511, 1516, 1518, 1630, 1663, 1689, 3059, 3060, 3146, 3146, 3175, 3176, 3266, 3288, 3538, 3644
Zero-point energy: 4.742 eV
Entropy at 298.15 K (vibrations below 60 cm^-1 counted as 60): 505.2 J/(mol K)
Rotational constants (GHz): 1.456, 0.422, 0.399

**COP(=O)(OC)c1ccc(Cc2ccccc2)o1, C13H15O4P**

Vibrational wavenumbers, cm⁻¹: 17, 18, 36, 48, 63, 66, 83, 100, 107, 128, 176, 206, 221, 238, 251, 332, 340, 343, 380, 410, 444, 483, 492, 591, 619, 625, 631, 658, 694, 712, 784, 802, 817, 837, 859, 862, 892, 931, 945, 962, 985, 987, 1006, 1020, 1031, 1050, 1087, 1100, 1104, 1172, 1189, 1192, 1198, 1199, 1199, 1207, 1215, 1217, 1235, 1238, 1308, 1332, 1334, 1362, 1403, 1481, 1483, 1487, 1489, 1508, 1510, 1516, 1518, 1535, 1553, 1630, 1634, 1656, 3041, 3048, 3058, 3081, 3132, 3142, 3168, 3172, 3173, 3174, 3188, 3197, 3209, 3262, 3274
Zero-point energy: 7.123 eV
Entropy at 298.15 K (vibrations below 60 cm^-1 counted as 60): 585.5 J/(mol K)
Rotational constants (GHz): 1.109, 0.153, 0.148

**COc1ccc(-c2ccc(-c3cccs3)o2)cc1, C15H12O2S**

Vibrational wavenumbers, cm⁻¹: 19, 27, 54, 59, 93, 118, 141, 195, 220, 256, 261, 295, 372, 375, 397, 419, 473, 495, 520, 525, 575, 622, 646, 655, 655, 683, 703, 733, 763, 791, 811, 823, 839, 845, 853, 864, 909, 915, 942, 954, 975, 1028, 1033, 1046, 1070, 1079, 1094, 1102, 1131, 1183, 1196, 1214, 1231, 1259, 1287, 1303, 1316, 1328, 1339, 1373, 1401, 1457, 1470, 1480, 1507, 1518, 1531, 1548, 1601, 1627, 1648, 1669, 3022, 3090, 3160, 3188, 3202, 3208, 3219, 3223, 3233, 3253, 3257, 3268
Zero-point energy: 6.277 eV
Entropy at 298.15 K (vibrations below 60 cm^-1 counted as 60): 524.7 J/(mol K)
Rotational constants (GHz): 1.211, 0.145, 0.129

**COc1ccc(-c2ccc(Br)o2)cc1, C11H9BrO2**

Vibrational wavenumbers, cm⁻¹: 23, 57, 71, 102, 159, 198, 224, 248, 270, 311, 375, 394, 419, 459, 513, 524, 608, 622, 646, 673, 733, 790, 811, 825, 844, 850, 932, 945, 956, 975, 1028, 1034, 1067, 1088, 1130, 1166, 1183, 1198, 1214, 1238, 1287, 1309, 1324, 1339, 1378, 1456, 1480, 1507, 1518, 1528, 1562, 1618, 1639, 1669, 3023, 3092, 3160, 3188, 3203, 3209, 3223, 3263, 3281
Zero-point energy: 4.721 eV
Entropy at 298.15 K (vibrations below 60 cm^-1 counted as 60): 470.3 J/(mol K)
Rotational constants (GHz): 1.673, 0.180, 0.163

**COc1ccc(-c2ccc(CC(C)=O)o2)cc1, C14H14O3**

Vibrational wavenumbers, cm⁻¹: 22, 33, 37, 64, 79, 101, 112, 138, 189, 242, 259, 271, 294, 333, 375, 400, 420, 452, 472, 508, 524, 532, 616, 646, 647, 677, 734, 757, 794, 799, 812, 826, 844, 850, 862, 940, 957, 976, 988, 1019, 1023, 1029, 1043, 1077, 1095, 1131, 1180, 1183, 1198, 1214, 1228, 1243, 1272, 1290, 1315, 1321, 1331, 1340, 1395, 1397, 1452, 1458, 1469, 1480, 1484, 1507, 1518, 1542, 1601, 1628, 1650, 1670, 1778, 3023, 3044, 3054, 3092, 3112, 3114, 3160, 3166, 3187, 3203, 3209, 3224, 3255, 3268
Zero-point energy: 6.773 eV
Entropy at 298.15 K (vibrations below 60 cm^-1 counted as 60): 534.8 J/(mol K)
Rotational constants (GHz): 1.026, 0.205, 0.180